## Computed conformers (isolated molecules, atoms numbered as in the SMILES, hydrogens last, ±0.4 kJ/mol)

### CSCC(C)(C)[C@](O)(C1CCCCCC1)[C@H]1CCSC1

conformer: shape | energy above the lowest (kJ/mol)
- 1: C1-S2-C3-C4 -102°; S2-C3-C4-C5 -175°; C3-C4-C7-O8 86°; C4-C7-O8-H32 -58°; C4-C7-C9-C10 -83° | 0.00
- 2: C1-S2-C3-C4 -149°; S2-C3-C4-C5 -57°; C3-C4-C7-O8 -80°; C4-C7-O8-H32 56°; C4-C7-C9-C10 57° | 7.47
- 3: C1-S2-C3-C4 -179°; S2-C3-C4-C5 75°; C3-C4-C7-O8 -38°; C4-C7-O8-H32 70°; C4-C7-C9-C10 172° | 11.07
- 4: C1-S2-C3-C4 93°; S2-C3-C4-C5 -50°; C3-C4-C7-O8 -164°; C4-C7-O8-H32 63°; C4-C7-C9-C10 175° | 18.04
- 5: C1-S2-C3-C4 -99°; S2-C3-C4-C5 -60°; C3-C4-C7-O8 -45°; C4-C7-O8-H32 -63°; C4-C7-C9-C10 -46° | 19.16

### CSCC(C)(C)[C@](O)(C1CCCCCC1)[C@@H]1CCSC1

- 1: C1-S2-C3-C4 149°; S2-C3-C4-C5 178°; C3-C4-C7-O8 86°; C4-C7-O8-H32 -66°; C4-C7-C9-C10 146° | 0.00
- 2: C1-S2-C3-C4 -82°; S2-C3-C4-C5 178°; C3-C4-C7-O8 60°; C4-C7-O8-H32 -39°; C4-C7-C9-C10 60° | 9.45
- 3: C1-S2-C3-C4 90°; S2-C3-C4-C5 -74°; C3-C4-C7-O8 -75°; C4-C7-O8-H32 52°; C4-C7-C9-C10 174° | 13.18
- 4: C1-S2-C3-C4 -122°; S2-C3-C4-C5 -43°; C3-C4-C7-O8 -42°; C4-C7-O8-H32 -30°; C4-C7-C9-C10 167° | 16.54

### CSCC(C)(C)[C@H](Oc1cc(S)c[nH]1)[Si](C)(C)C

- 1: C1-S2-C3-C4 -175°; S2-C3-C4-C5 178°; C3-C4-C7-O8 -177°; C4-C7-O8-C9 114°; C7-O8-C9-C10 -4° | 0.00
- 2: C1-S2-C3-C4 97°; S2-C3-C4-C5 -63°; C3-C4-C7-O8 -176°; C4-C7-O8-C9 114°; C7-O8-C9-C10 -7° | 0.90
- 3: C1-S2-C3-C4 155°; S2-C3-C4-C5 52°; C3-C4-C7-O8 -67°; C4-C7-O8-C9 119°; C7-O8-C9-C10 -14° | 3.15
- 4: C1-S2-C3-C4 -175°; S2-C3-C4-C5 -58°; C3-C4-C7-O8 -52°; C4-C7-O8-C9 108°; C7-O8-C9-C10 10° | 4.60
- 5: C1-S2-C3-C4 98°; S2-C3-C4-C5 61°; C3-C4-C7-O8 -66°; C4-C7-O8-C9 126°; C7-O8-C9-C10 -12° | 5.20